## Calculated reaction energies (isolated molecules, 298.15 K, ±0.8 kcal/mol)

reaction	ΔH (kcal/mol)	ΔG (kcal/mol)
NC(=O)c1cccc2ccc(Br)cc12 + nitric acid, O[N+](=O)[O-] -> NC(=O)c1ccc([N+](=O)[O-])c2ccc(Br)cc12 + water, O	-25.2	-23.9
CN(CCl)C(=O)C[N+](=O)[O-] + chlorine, ClCl -> CN(C(=O)C[N+](=O)[O-])C(Cl)Cl + hydrogen chloride, Cl	-24.5	-23.4
CSCNS(=O)(=O)c1cccc(C(C)=O)c1 + chlorine, ClCl -> CSCNS(=O)(=O)c1cc(Cl)cc(C(C)=O)c1 + hydrogen chloride, Cl	-28.0	-27.3
COc1cccc(OCC(F)(F)F)c1 + chlorine, ClCl -> COc1cc(OCC(F)(F)F)ccc1Cl + hydrogen chloride, Cl	-27.0	-26.4
CSc1cc2cccc(C(=O)O)c2[nH]1 + chlorine, ClCl -> CSc1cc2cc(Cl)cc(C(=O)O)c2[nH]1 + hydrogen chloride, Cl	-28.7	-27.9
COP(=O)(OC)OC1CC(CN)CO1 + chlorine, ClCl -> COP(=O)(OC)OC1CC(Cl)(CN)CO1 + hydrogen chloride, Cl	-30.8	-29.9